# Reaction energies, computed (gas phase, 298.15 K, ±0.5 to 1.1 kcal/mol)

| reaction | type | reaction enthalpy (kcal/mol) |
| --- | --- | --- |
| O=[N+]([O-])c1ccc(Cc2ccn[nH]2)cc1 + water (O) ⇌ c1ccc(Cc2ccn[nH]2)cc1 + nitric acid (O[N+](=O)[O-]) | reverse of the nitration of the aromatic ring with nitric acid | 29.9 |
| ClC(c1ccccc1)c1ccn[nH]1 + hydrogen chloride (Cl) ⇌ c1ccc(Cc2ccn[nH]2)cc1 + chlorine (ClCl) | reverse of the chlorination of a saturated carbon | 27.4 |
| O=[N+]([O-])c1ccccc1Cc1ccn[nH]1 + water (O) ⇌ c1ccc(Cc2ccn[nH]2)cc1 + nitric acid (O[N+](=O)[O-]) | reverse of the nitration of the aromatic ring with nitric acid | 29.5 |
| toluene (Cc1ccccc1) + Cc1ccn[nH]1 ⇌ c1ccc(Cc2ccn[nH]2)cc1 + methane (C) | reverse of the exchange of groups with methane | -2.7 |
| Clc1cc(Cc2ccccc2)[nH]n1 + hydrogen chloride (Cl) ⇌ c1ccc(Cc2ccn[nH]2)cc1 + chlorine (ClCl) | reverse of the chlorination of the aromatic ring | 28.1 |
| Clc1ccc(Cc2ccn[nH]2)cc1 + hydrogen chloride (Cl) ⇌ c1ccc(Cc2ccn[nH]2)cc1 + chlorine (ClCl) | reverse of the chlorination of the aromatic ring | 29.1 |
| O=[N+]([O-])c1cc(B(O)O)ccc1S + water (O) ⇌ OB(O)c1ccc(S)cc1 + nitric acid (O[N+](=O)[O-]) | reverse of the nitration of the aromatic ring with nitric acid | 28.5 |
| O=[N+]([O-])c1cc(S)ccc1B(O)O + water (O) ⇌ OB(O)c1ccc(S)cc1 + nitric acid (O[N+](=O)[O-]) | reverse of the nitration of the aromatic ring with nitric acid | 29.0 |
| OB(O)c1ccc(S)c(Cl)c1 + hydrogen chloride (Cl) ⇌ OB(O)c1ccc(S)cc1 + chlorine (ClCl) | reverse of the chlorination of the aromatic ring | 29.4 |
| OB(O)c1ccc(S)cc1Cl + hydrogen chloride (Cl) ⇌ OB(O)c1ccc(S)cc1 + chlorine (ClCl) | reverse of the chlorination of the aromatic ring | 30.6 |
| CC(=O)Nc1ccc(-c2cccc([N+](=O)[O-])c2)nn1 + water (O) ⇌ CC(=O)Nc1ccc(-c2ccccc2)nn1 + nitric acid (O[N+](=O)[O-]) | reverse of the nitration of the aromatic ring with nitric acid | 30.5 |
| CC(=O)Nc1ccc(-c2ccccc2Cl)nn1 + hydrogen chloride (Cl) ⇌ CC(=O)Nc1ccc(-c2ccccc2)nn1 + chlorine (ClCl) | reverse of the chlorination of the aromatic ring | 27.4 |
| O=C(CCl)Nc1ccc(-c2ccccc2)nn1 + hydrogen chloride (Cl) ⇌ CC(=O)Nc1ccc(-c2ccccc2)nn1 + chlorine (ClCl) | reverse of the chlorination of a saturated carbon | 25.9 |
| acetic acid (CC(=O)O) + Nc1ccc(-c2ccccc2)nn1 ⇌ CC(=O)Nc1ccc(-c2ccccc2)nn1 + water (O) | reverse of the hydrolysis of the C(=O)-N bond | -1.9 |
| ethane (CC) + O=CNc1ccc(-c2ccccc2)nn1 ⇌ CC(=O)Nc1ccc(-c2ccccc2)nn1 + methane (C) | reverse of the exchange of groups with methane | -9.1 |
| CC(=O)Nc1ccc(-c2ccccc2[N+](=O)[O-])nn1 + water (O) ⇌ CC(=O)Nc1ccc(-c2ccccc2)nn1 + nitric acid (O[N+](=O)[O-]) | reverse of the nitration of the aromatic ring with nitric acid | 25.3 |
| CC(=O)Nc1ccc(-c2cccc(Cl)c2)nn1 + hydrogen chloride (Cl) ⇌ CC(=O)Nc1ccc(-c2ccccc2)nn1 + chlorine (ClCl) | reverse of the chlorination of the aromatic ring | 29.3 |
| CN(C)C(Br)C(Br)C(=O)CP(C)C ⇌ CN(C)C=CC(=O)CP(C)C + bromine (BrBr) | reverse of the addition of bromine to the C=C bond | 22.3 |
| CN(C)C=CC(O)(C#N)CP(C)C ⇌ CN(C)C=CC(=O)CP(C)C + hydrogen cyanide (C#N) | reverse of the addition of hydrogen cyanide to the carbonyl group | 3.7 |
| C=CN(C)C + CC(=O)CP(C)C ⇌ CN(C)C=CC(=O)CP(C)C + methane (C) | reverse of the exchange of groups with methane | -10.2 |
| CN(C)C=CC(O)(O)CP(C)C ⇌ CN(C)C=CC(=O)CP(C)C + water (O) | reverse of the hydration of the carbonyl group | -1.0 |
| CN(C)C=CC(=O)CP(C)CCl + hydrogen chloride (Cl) ⇌ CN(C)C=CC(=O)CP(C)C + chlorine (ClCl) | reverse of the chlorination of a saturated carbon | 27.0 |
| CN(C)C(O)CC(=O)CP(C)C ⇌ CN(C)C=CC(=O)CP(C)C + water (O) | reverse of the addition of water to the C=C bond | 4.5 |
| CN(C)CC(O)C(=O)CP(C)C ⇌ CN(C)C=CC(=O)CP(C)C + water (O) | reverse of the addition of water to the C=C bond | 0.8 |
| CC(=O)C=CN(C)C + CP(C)C ⇌ CN(C)C=CC(=O)CP(C)C + methane (C) | reverse of the exchange of groups with methane | -3.1 |
| C#Cc1cc2cc([N+](=O)[O-])cc(Cc3ccccc3)c2[nH]1 + water (O) ⇌ C#Cc1cc2cccc(Cc3ccccc3)c2[nH]1 + nitric acid (O[N+](=O)[O-]) | reverse of the nitration of the aromatic ring with nitric acid | 32.4 |
| C#Cc1cc2cccc(Cc3ccc([N+](=O)[O-])cc3)c2[nH]1 + water (O) ⇌ C#Cc1cc2cccc(Cc3ccccc3)c2[nH]1 + nitric acid (O[N+](=O)[O-]) | reverse of the nitration of the aromatic ring with nitric acid | 30.3 |
| C#Cc1cc2cccc(C(Cl)c3ccccc3)c2[nH]1 + hydrogen chloride (Cl) ⇌ C#Cc1cc2cccc(Cc3ccccc3)c2[nH]1 + chlorine (ClCl) | reverse of the chlorination of a saturated carbon | 28.1 |
| C=Cc1cc2cccc(Cc3ccccc3)c2[nH]1 ⇌ C#Cc1cc2cccc(Cc3ccccc3)c2[nH]1 + hydrogen ([H][H]) | reverse of the hydrogenation of the C#C bond to C=C | 43.0 |
| C#Cc1cc2cccc(C)c2[nH]1 + toluene (Cc1ccccc1) ⇌ C#Cc1cc2cccc(Cc3ccccc3)c2[nH]1 + methane (C) | reverse of the exchange of groups with methane | -4.2 |
| acetylene (C#C) + Cc1cc2cccc(Cc3ccccc3)c2[nH]1 ⇌ C#Cc1cc2cccc(Cc3ccccc3)c2[nH]1 + methane (C) | reverse of the exchange of groups with methane | -7.1 |
| C#Cc1cc2cc(Cl)cc(Cc3ccccc3)c2[nH]1 + hydrogen chloride (Cl) ⇌ C#Cc1cc2cccc(Cc3ccccc3)c2[nH]1 + chlorine (ClCl) | reverse of the chlorination of the aromatic ring | 29.4 |
| C#Cc1cc2cccc(Cc3cccc(Cl)c3)c2[nH]1 + hydrogen chloride (Cl) ⇌ C#Cc1cc2cccc(Cc3ccccc3)c2[nH]1 + chlorine (ClCl) | reverse of the chlorination of the aromatic ring | 29.4 |
| methylamine (CN) + O=C(O)OCCO ⇌ CNC(=O)OCCO + water (O) | reverse of the hydrolysis of the C(=O)-N bond | -9.7 |
| C=COC(=O)NC + water (O) ⇌ CNC(=O)OCCO | reverse of the loss of water | -9.3 |
| CNC(=O)OCC(O)Cl + hydrogen chloride (Cl) ⇌ CNC(=O)OCCO + chlorine (ClCl) | reverse of the chlorination of a saturated carbon | 32.7 |
| CNC(=O)O + ethylene glycol (OCCO) ⇌ CNC(=O)OCCO + water (O) | reverse of the hydrolysis of the C(=O)-O bond | -4.0 |
| ethanol (CCO) + CNC(=O)OC ⇌ CNC(=O)OCCO + methane (C) | reverse of the exchange of groups with methane | -6.6 |
| CNC(=O)OC(Cl)CO + hydrogen chloride (Cl) ⇌ CNC(=O)OCCO + chlorine (ClCl) | reverse of the chlorination of a saturated carbon | 30.0 |
| CNC(=O)OCC=O + hydrogen ([H][H]) ⇌ CNC(=O)OCCO | reverse of the loss of hydrogen from the alcohol | -20.7 |
| CCOC(=O)NC + methanol (CO) ⇌ CNC(=O)OCCO + methane (C) | reverse of the exchange of groups with methane | -6.7 |